Vibrations of CO/C=C/C=C\C=C\CO, C8H12O2, computed (gas phase, harmonic):

Harmonic vibrations (cm^-1): 44, 62, 78, 110, 169, 172, 208, 268, 286, 316, 326, 342, 441, 456, 531, 619, 666, 774, 839, 854, 944, 947, 980, 983, 1007, 1031, 1072, 1121, 1171, 1184, 1196, 1218, 1253, 1263, 1294, 1303, 1339, 1363, 1365, 1420, 1456, 1478, 1503, 1513, 1516, 1630, 1689, 1695, 3018, 3024, 3092, 3093, 3146, 3150, 3154, 3165, 3172, 3194, 3214, 3834
Zero-point energy: 489.0 kJ/mol
Entropy at 298.15 K (vibrations below 60 cm^-1 counted as 60): 445.3 J/(mol K)
Rotational constants (GHz): 2.821, 0.402, 0.360